# Proton affinities (calculated, gas phase, 298.15 K, ±2 kJ/mol)

## C#Cc1cccnc1F

ion formed        atom  proton affinity (kJ/mol)
C#Cc1ccc[nH+]c1F  N     879.6

## C#Cc1cccnc1O

ion formed         atom  proton affinity (kJ/mol)
C#Cc1ccc[nH+]c1O   N     920.9
C#Cc1cccnc1[OH2+]  O     745.8